Conformers of O=S(=O)(CNO)c1cc(Cl)c2cnncc2c1OCc1c[nH]cn1 (computed, isolated molecules, atoms numbered as in the SMILES, hydrogens last, ±0.4 kJ/mol):

{"conformer": "1", "shape": "O1-S2-C4-N5 36°; S2-C4-N5-O6 66°; C4-N5-O6-H28 125°; O1-S2-C7-C8 5°; C16-C17-O18-C19 93°", "relative_energy_kj_per_mol": 0.00}
{"conformer": "2", "shape": "O1-S2-C4-N5 -178°; S2-C4-N5-O6 -62°; C4-N5-O6-H28 -89°; O1-S2-C7-C8 116°; C16-C17-O18-C19 48°; hydrogen bond O6-H···N24 1.92 Å", "relative_energy_kj_per_mol": 4.58}
{"conformer": "3", "shape": "O1-S2-C4-N5 22°; S2-C4-N5-O6 -64°; C4-N5-O6-H28 56°; O1-S2-C7-C8 123°; C16-C17-O18-C19 -80°; hydrogen bond O6-H···O1 1.95 Å", "relative_energy_kj_per_mol": 4.64}
{"conformer": "4", "shape": "O1-S2-C4-N5 45°; S2-C4-N5-O6 -87°; C4-N5-O6-H28 91°; O1-S2-C7-C8 5°; C16-C17-O18-C19 85°", "relative_energy_kj_per_mol": 5.41}
{"conformer": "5", "shape": "O1-S2-C4-N5 82°; S2-C4-N5-O6 88°; C4-N5-O6-H28 -94°; O1-S2-C7-C8 -6°; C16-C17-O18-C19 -80°", "relative_energy_kj_per_mol": 16.14}